Conformers, calculated (isolated molecules, atoms numbered as in the SMILES, hydrogens last, machine-learned potential, ±0.004 eV)

C[Si](C)(C)[C@@H]1C=C(c2ccco2)C1:

conformer	shape	relative energy (eV)
1	C1-Si2-C5-C6 47°; C6-C7-C8-C9 179°	0.000
2	C1-Si2-C5-C6 50°; C6-C7-C8-C9 -2°	0.041

CC(=O)N[C@@H]1C[C@@]2(Oc3cccc(CCO)n3)CCCC[C@@H]12:

conformer	shape	relative energy (eV)
1	C1-C2-N4-C5 -178°; C2-N4-C5-C6 -161°; C6-C7-O8-C9 62°; C7-O8-C9-C10 174°; C12-C13-C14-C15 -117°	0.000
2	C1-C2-N4-C5 -178°; C2-N4-C5-C6 -160°; C6-C7-O8-C9 60°; C7-O8-C9-C10 -180°; C12-C13-C14-C15 107°	0.009
3	C1-C2-N4-C5 180°; C2-N4-C5-C6 -154°; C6-C7-O8-C9 61°; C7-O8-C9-C10 176°; C12-C13-C14-C15 112°	0.018
4	C1-C2-N4-C5 -15°; C2-N4-C5-C6 -81°; C6-C7-O8-C9 67°; C7-O8-C9-C10 -174°; C12-C13-C14-C15 133°; hydrogen bond O16-H···N17 1.98 Å	0.095
5	C1-C2-N4-C5 9°; C2-N4-C5-C6 -149°; C6-C7-O8-C9 60°; C7-O8-C9-C10 179°; C12-C13-C14-C15 107°	0.109

CC(=O)N[C@@H]1C[C@@]2(Oc3cccc(CCO)n3)CCCC[C@H]12:

conformer	shape	relative energy (eV)
1	C1-C2-N4-C5 177°; C2-N4-C5-C6 -106°; C6-C7-O8-C9 62°; C7-O8-C9-C10 18°; C12-C13-C14-C15 142°; C6 on C7 equatorial; O8 on C7 axial; C5 on C22 equatorial; hydrogen bond O16-H···N17 2.01 Å	0.000
2	C1-C2-N4-C5 179°; C2-N4-C5-C6 -123°; C6-C7-O8-C9 73°; C7-O8-C9-C10 -180°; C12-C13-C14-C15 119°; C6 on C7 equatorial; O8 on C7 axial; C5 on C22 equatorial	0.033
3	C1-C2-N4-C5 179°; C2-N4-C5-C6 -122°; C6-C7-O8-C9 74°; C7-O8-C9-C10 179°; C12-C13-C14-C15 113°; C6 on C7 equatorial; O8 on C7 axial; C5 on C22 equatorial	0.033
4	C1-C2-N4-C5 -175°; C2-N4-C5-C6 -148°; C6-C7-O8-C9 75°; C7-O8-C9-C10 177°; C12-C13-C14-C15 -144°; hydrogen bond O16-H···N17 2.01 Å	0.054
5	C1-C2-N4-C5 178°; C2-N4-C5-C6 -121°; C6-C7-O8-C9 76°; C7-O8-C9-C10 176°; C12-C13-C14-C15 -117°; C6 on C7 equatorial; O8 on C7 axial; C5 on C22 equatorial	0.058

CC(=O)N[C@@H]1C[C@]2(Oc3cccc(CCO)n3)CCCC[C@@H]12:

conformer	shape	relative energy (eV)
1	C1-C2-N4-C5 179°; C2-N4-C5-C6 53°; C6-C7-O8-C9 -74°; C7-O8-C9-C10 -178°; C12-C13-C14-C15 107°; C6 on C7 equatorial; O8 on C7 axial; C5 on C22 equatorial	0.000
2	C1-C2-N4-C5 -175°; C2-N4-C5-C6 -153°; C6-C7-O8-C9 -73°; C7-O8-C9-C10 179°; C12-C13-C14-C15 -117°; C6 on C7 equatorial; O8 on C7 axial; C5 on C22 equatorial	0.008
3	C1-C2-N4-C5 179°; C2-N4-C5-C6 -123°; C6-C7-O8-C9 -72°; C7-O8-C9-C10 178°; C12-C13-C14-C15 -114°; C6 on C7 equatorial; O8 on C7 axial; C5 on C22 equatorial	0.009
4	C1-C2-N4-C5 9°; C2-N4-C5-C6 -170°; C6-C7-O8-C9 -74°; C7-O8-C9-C10 -177°; C12-C13-C14-C15 140°; hydrogen bond O16-H···N17 1.99 Å	0.072

COCC[C@@H](CO)[S@@](C)=O:

conformer	shape	relative energy (eV)
1	C1-O2-C3-C4 82°; O2-C3-C4-C5 57°; C3-C4-C5-C6 160°; C4-C5-C6-O7 -174°; C5-C6-O7-H21 -71°; hydrogen bond O7-H···O10 1.91 Å	0.000
2	C1-O2-C3-C4 170°; O2-C3-C4-C5 -79°; C3-C4-C5-C6 -75°; C4-C5-C6-O7 -159°; C5-C6-O7-H21 -52°; hydrogen bond O7-H···O10 1.91 Å	0.015
3	C1-O2-C3-C4 179°; O2-C3-C4-C5 -60°; C3-C4-C5-C6 93°; C4-C5-C6-O7 -166°; C5-C6-O7-H21 -59°; hydrogen bond O7-H···O10 1.94 Å	0.019
4	C1-O2-C3-C4 -177°; O2-C3-C4-C5 79°; C3-C4-C5-C6 -58°; C4-C5-C6-O7 -178°; C5-C6-O7-H21 -80°; hydrogen bond O7-H···O10 2.07 Å	0.054

COCC[C@@H](CO)[S@](C)=O:

conformer	shape	relative energy (eV)
1	C1-O2-C3-C4 -180°; O2-C3-C4-C5 56°; C3-C4-C5-C6 50°; C4-C5-C6-O7 47°; C5-C6-O7-H21 54°; hydrogen bond O7-H···O10 2.00 Å	0.000
2	C1-O2-C3-C4 178°; O2-C3-C4-C5 66°; C3-C4-C5-C6 -70°; C4-C5-C6-O7 82°; C5-C6-O7-H21 -64°; hydrogen bond O7-H···O2 1.84 Å	0.042
3	C1-O2-C3-C4 -176°; O2-C3-C4-C5 -70°; C3-C4-C5-C6 78°; C4-C5-C6-O7 -82°; C5-C6-O7-H21 61°; hydrogen bond O7-H···O2 1.83 Å	0.067
4	C1-O2-C3-C4 -178°; O2-C3-C4-C5 -57°; C3-C4-C5-C6 138°; C4-C5-C6-O7 50°; C5-C6-O7-H21 52°; hydrogen bond O7-H···O10 2.00 Å	0.099
5	C1-O2-C3-C4 -179°; O2-C3-C4-C5 -76°; C3-C4-C5-C6 75°; C4-C5-C6-O7 -76°; C5-C6-O7-H21 64°; hydrogen bond O7-H···O2 1.82 Å	0.131